**Computed electron affinities of radicals (gas phase, 298.15 K, from a machine-learned potential, ±0.5 kcal/mol)**

{"radical": "N#CC1=CN=N[N]1", "anion": "N#Cc1cnn[n-]1", "electron_affinity_kcal_per_mol": 101.7}
{"radical": "[CH2]S(=O)(=O)c1ccc(-c2ccccc2)cc1OC", "anion": "[CH2-]S(=O)(=O)c1ccc(-c2ccccc2)cc1OC", "electron_affinity_kcal_per_mol": 54.4}
{"radical": "[C]#CCS(=O)(=O)NCC(C)C", "anion": "[C-]#CCS(=O)(=O)NCC(C)C", "electron_affinity_kcal_per_mol": 87.7}
{"radical": "C#C[CH]S(=O)(=O)NCC(C)C", "anion": "C#C[CH-]S(=O)(=O)NCC(C)C", "electron_affinity_kcal_per_mol": 55.2}
{"radical": "C#CCS(=O)(=O)[N]CC(C)C", "anion": "C#CCS(=O)(=O)[N-]CC(C)C", "electron_affinity_kcal_per_mol": 72.2}